Computed reaction energies (isolated molecules, 298.15 K, machine-learned potential, ±3 kJ/mol):

reaction: type, heat of reaction (kJ/mol), Gibbs energy of reaction (kJ/mol)
CC(=O)Oc1cccc(C=O)n1 + O[N+](=O)[O-] -> CC(=O)Oc1ccc([N+](=O)[O-])c(C=O)n1 + O: nitration of the aromatic ring with nitric acid, -82, -76
CC(=O)Oc1cccc(C=O)n1 + ClCl -> O=Cc1cccc(OC(=O)CCl)n1 + Cl: chlorination of a saturated carbon, -93, -88
CC(=O)Oc1cccc(C=O)n1 + ClCl -> CC(=O)Oc1nc(C=O)ccc1Cl + Cl: chlorination of the aromatic ring, -115, -112
CC(=O)Oc1cccc(C=O)n1 + O[N+](=O)[O-] -> CC(=O)Oc1cc([N+](=O)[O-])cc(C=O)n1 + O: nitration of the aromatic ring with nitric acid, -108, -102
CC(=O)Oc1cccc(C=O)n1 + O -> CC(=O)O + O=Cc1cccc(O)n1: hydrolysis of the C(=O)-O bond, -31, -35
CC(=O)Oc1cccc(C=O)n1 + CO -> COC(O)c1cccc(OC(C)=O)n1: addition of methanol to the carbonyl group, -46, 9
CC(=O)Oc1cccc(C=O)n1 + C#N -> CC(=O)Oc1cccc(C(O)C#N)n1: addition of hydrogen cyanide to the carbonyl group, -50, -2
CC(=O)Oc1cccc(C=O)n1 + NO -> CC(=O)Oc1cccc(C=NO)n1 + O: oxime formation, -57, -51
CC(=O)Oc1cccc(Cc2ccccc2)n1 + O -> CC(=O)O + Oc1cccc(Cc2ccccc2)n1: hydrolysis of the C(=O)-O bond, -26, -32
CC(=O)Oc1cccc(Cc2ccccc2)n1 + O[N+](=O)[O-] -> CC(=O)Oc1cccc(Cc2cccc([N+](=O)[O-])c2)n1 + O: nitration of the aromatic ring with nitric acid, -132, -124
CC(=O)Oc1cccc(Cc2ccccc2)n1 + ClCl -> CC(=O)Oc1cccc(Cc2cccc(Cl)c2)n1 + Cl: chlorination of the aromatic ring, -125, -121
CC(=O)Oc1cccc(Cc2ccccc2)n1 + O[N+](=O)[O-] -> CC(=O)Oc1nc(Cc2ccccc2)ccc1[N+](=O)[O-] + O: nitration of the aromatic ring with nitric acid, -104, -96
CC(=O)Oc1cccc(Cc2ccccc2)n1 + ClCl -> CC(=O)Oc1ccc(Cl)c(Cc2ccccc2)n1 + Cl: chlorination of the aromatic ring, -119, -116
CC(=O)Oc1cccc(Cc2ccccc2)n1 + ClCl -> CC(=O)Oc1cccc(C(Cl)c2ccccc2)n1 + Cl: chlorination of a saturated carbon, -114, -111
CC(=O)Oc1cccc(Cc2ccccc2)n1 + ClCl -> O=C(CCl)Oc1cccc(Cc2ccccc2)n1 + Cl: chlorination of a saturated carbon, -95, -88
CC(=O)Oc1cccc(F)n1 + O -> CC(=O)O + Oc1cccc(F)n1: hydrolysis of the C(=O)-O bond, -32, -36
CC(=O)Oc1cccc(F)n1 + O[N+](=O)[O-] -> CC(=O)Oc1nc(F)ccc1[N+](=O)[O-] + O: nitration of the aromatic ring with nitric acid, -103, -94
CC(=O)Oc1cccc(F)n1 + ClCl -> CC(=O)Oc1cc(Cl)cc(F)n1 + Cl: chlorination of the aromatic ring, -118, -115
CC(=O)Oc1cccc(F)n1 + ClCl -> O=C(CCl)Oc1cccc(F)n1 + Cl: chlorination of a saturated carbon, -93, -89
CC(=O)Oc1cccc(F)n1 + O[N+](=O)[O-] -> CC(=O)Oc1ccc([N+](=O)[O-])c(F)n1 + O: nitration of the aromatic ring with nitric acid, -90, -84
CC(=O)Oc1cccc(F)n1 + ClCl -> CC(=O)Oc1nc(F)ccc1Cl + Cl: chlorination of the aromatic ring, -112, -109
CC(=O)Oc1cccc(O)n1 + O[N+](=O)[O-] -> CC(=O)Oc1nc(O)ccc1[N+](=O)[O-] + O: nitration of the aromatic ring with nitric acid, -109, -100
CC(=O)Oc1cccc(O)n1 + O -> CC(=O)O + Oc1cccc(O)n1: hydrolysis of the C(=O)-O bond, -29, -32
CC(=O)Oc1cccc(O)n1 + ClCl -> O=C(CCl)Oc1cccc(O)n1 + Cl: chlorination of a saturated carbon, -94, -90
CC(=O)Oc1cccc(O)n1 + C -> CC + O=COc1cccc(O)n1: exchange of groups with methane, 44, 43
CC(=O)Oc1cccc(O)n1 + O[N+](=O)[O-] -> CC(=O)Oc1cc([N+](=O)[O-])cc(O)n1 + O: nitration of the aromatic ring with nitric acid, -114, -108
CC(=O)Oc1cccc(O)n1 + ClCl -> CC(=O)Oc1nc(O)ccc1Cl + Cl: chlorination of the aromatic ring, -113, -111
CC(=O)Oc1cccc(O)n1 + ClCl -> CC(=O)Oc1cc(Cl)cc(O)n1 + Cl: chlorination of the aromatic ring, -121, -118
CC(=O)Oc1cccc(OC(C)=O)n1 + O[N+](=O)[O-] -> CC(=O)Oc1ccc([N+](=O)[O-])c(OC(C)=O)n1 + O: nitration of the aromatic ring with nitric acid, -104, -97
CC(=O)Oc1cccc(OC(C)=O)n1 + C -> CC + CC(=O)Oc1cccc(OC=O)n1: exchange of groups with methane, 39, 36
CC(=O)Oc1cccc(OC(C)=O)n1 + O -> CC(=O)O + CC(=O)Oc1cccc(O)n1: hydrolysis of the C(=O)-O bond, -30, -37
CC(=O)Oc1cccc(OC(C)=O)n1 + ClCl -> CC(=O)Oc1cccc(OC(=O)CCl)n1 + Cl: chlorination of a saturated carbon, -94, -92
CC(=O)Oc1cccc(OC(C)=O)n1 + O[N+](=O)[O-] -> CC(=O)Oc1cc([N+](=O)[O-])cc(OC(C)=O)n1 + O: nitration of the aromatic ring with nitric acid, -110, -104
CC(=O)Oc1cccc(OC(C)=O)n1 + ClCl -> CC(=O)Oc1cc(Cl)cc(OC(C)=O)n1 + Cl: chlorination of the aromatic ring, -118, -117
CC(=O)Oc1cccc(OC(C)=O)n1 + ClCl -> CC(=O)Oc1ccc(Cl)c(OC(C)=O)n1 + Cl: chlorination of the aromatic ring, -113, -112
CC(=O)Oc1cccc(S(C)(=O)=O)n1 + ClCl -> CC(=O)Oc1ccc(Cl)c(S(C)(=O)=O)n1 + Cl: chlorination of the aromatic ring, -96, -93
CC(=O)Oc1cccc(S(C)(=O)=O)n1 + C -> CC + CS(=O)(=O)c1cccc(OC=O)n1: exchange of groups with methane, 45, 43
CC(=O)Oc1cccc(S(C)(=O)=O)n1 + ClCl -> CC(=O)Oc1cc(Cl)cc(S(C)(=O)=O)n1 + Cl: chlorination of the aromatic ring, -117, -114
CC(=O)Oc1cccc(S(C)(=O)=O)n1 + ClCl -> CC(=O)Oc1cccc(S(=O)(=O)CCl)n1 + Cl: chlorination of a saturated carbon, -96, -92
CC(=O)Oc1cccc(S(C)(=O)=O)n1 + ClCl -> CS(=O)(=O)c1cccc(OC(=O)CCl)n1 + Cl: chlorination of a saturated carbon, -93, -89
CC(=O)Oc1cccc(S(C)(=O)=O)n1 + O[N+](=O)[O-] -> CC(=O)Oc1cc([N+](=O)[O-])cc(S(C)(=O)=O)n1 + O: nitration of the aromatic ring with nitric acid, -105, -99
CC(=O)Oc1cccc(S(C)(=O)=O)n1 + O -> CC(=O)O + CS(=O)(=O)c1cccc(O)n1: hydrolysis of the C(=O)-O bond, -29, -33
CC(=O)Oc1cccc(S(C)(=O)=O)n1 + O[N+](=O)[O-] -> CC(=O)Oc1nc(S(C)(=O)=O)ccc1[N+](=O)[O-] + O: nitration of the aromatic ring with nitric acid, -95, -87